# Computed electron affinities of radicals (isolated molecules, 298.15 K, machine-learned potential, ±3 kJ/mol)

radical: anion | electron affinity (kJ/mol)
- COc1ncncc1[N]C(=O)c1cc(C(N)=O)ncc1C(C)=O: COc1ncncc1[N-]C(=O)c1cc(C(N)=O)ncc1C(C)=O | 353.7
- COc1ncncc1NC(=O)c1cc(C([NH])=O)ncc1C(C)=O: COc1ncncc1NC(=O)c1cc(C([NH-])=O)ncc1C(C)=O | 335.9
- [CH2]C(=O)c1cnc(C(N)=O)cc1C(=O)Nc1cncnc1OC: [CH2-]C(=O)c1cnc(C(N)=O)cc1C(=O)Nc1cncnc1OC | 323.3
- COc1ncoc1C(=O)[CH]C1CCCC1C(C)c1ncccc1F: COc1ncoc1C(=O)[CH-]C1CCCC1C(C)c1ncccc1F | 206.7
- COc1ncsc1C[N]c1cccc2c1CC(OC(F)(F)F)CS2: COc1ncsc1C[N-]c1cccc2c1CC(OC(F)(F)F)CS2 | 237.7
- COc1nnc(C(=O)[N]C2CCSC2)cc1OC(F)(F)F: COc1nnc(C(=O)[N-]C2CCSC2)cc1OC(F)(F)F | 332.8
- COc1nnc(C([N]C(=O)C2(C)CCCS2)OC(F)(F)F)o1: COc1nnc(C([N-]C(=O)C2(C)CCCS2)OC(F)(F)F)o1 | 335.9